**Computed bonds broken and formed (isolated molecules, 298.15 K, bond dissociation enthalpies in kJ/mol, ±1.9 kJ/mol)**

CC(OO)[N+](=O)[O-] + water, O -> CC(O)[N+](=O)[O-] + hydrogen peroxide, OO: ΔH 28.1 kJ/mol
  broken: C-O in CC(OO)[N+](=O)[O-] 292.6, O-H in water, O 496.4
  formed: C-O in CC(O)[N+](=O)[O-] 397.1, O-H in hydrogen peroxide, OO 363.8